Reaction enthalpies from bond strengths (calculated, isolated molecules, 298.15 K, bond dissociation enthalpies in kcal/mol, from a machine-learned potential, ±0.6 kcal/mol)

Nc1cc2cccc([N+](=O)[O-])c2[nH]1 + S → NS + O=[N+]([O-])c1cccc2cc[nH]c12; broken N-C in Nc1cc2cccc([N+](=O)[O-])c2[nH]1 111.0, S-H in S 90.9; formed N-S in NS 66.6, C-H in O=[N+]([O-])c1cccc2cc[nH]c12 119.8; ΔH 201.9 - 186.4 = 15.5 kcal/mol